## Calculated isomers (isolated molecules, 298.15 K, ±0.2 kcal/mol)

### C7H10F4

isomer	relative enthalpy (kcal/mol)
FC[C@H]1CC[C@H](C(F)(F)F)C1	0.0
FC[C@H]1CC[C@@H](C(F)(F)F)C1	0.4

### C13H19NO

isomer	relative enthalpy (kcal/mol)
Nc1ccc([C@@H]2CC[C@@H](CO)CC2)cc1	0.0
Nc1ccc([C@@H]2CC[C@H](CO)CC2)cc1	1.6

### C16H24BNO4S

isomer	relative enthalpy (kcal/mol)
COc1cc(B(O)O)c(O[C@H]2C[C@H]3C[C@@H]4CCN[C@@H]4C[C@@H]3C2)s1	4.3
COc1cc(B(O)O)c(O[C@H]2C[C@H]3C[C@H]4CCN[C@@H]4C[C@@H]3C2)s1	0.0
COc1cc(B(O)O)c(O[C@H]2C[C@H]3C[C@@H]4CCN[C@@H]4C[C@H]3C2)s1	1.0
COc1cc(B(O)O)c(O[C@H]2C[C@H]3C[C@@H]4CCN[C@H]4C[C@@H]3C2)s1	5.0